Proton affinities, calculated (isolated molecules, 298.15 K, ±0.02 eV):

Cc1ccc(C=CC=Nc2ccc(C)cc2)cc1

ion formed: atom | proton affinity (eV)
- Cc1ccc(C=CC=[NH+]c2ccc(C)cc2)cc1: N | 10.237

c1ccc2c(c1)nnc1cnoc12

- c1ccc2c(c1)[nH+]nc1cnoc12: N | 9.547
- c1ccc2c(c1)n[nH+]c1cnoc12: N | 9.358
- c1ccc2c(c1)nnc1c[nH+]oc12: N | 8.686

COc1cccc2ccccc12

- C[OH+]c1cccc2ccccc12: O | 8.195